# Calculated bond dissociation enthalpy by substituent (isolated molecules, 298.15 K, ±2 kJ/mol)

substituent: molecule; product; bond dissociation enthalpy (kJ/mol)
carbamoyl: NC(=O)c1ccc2cc(-c3ccccc3)oc2c1; NC(=O)c1[c]cc2cc(-c3ccccc3)oc2c1 + [H]; 465
dimethylamino: CN(C)c1ccc2cc(-c3ccccc3)oc2c1; CN(C)c1[c]cc2cc(-c3ccccc3)oc2c1 + [H]; 466
acetyl: CC(=O)c1ccc2cc(-c3ccccc3)oc2c1; CC(=O)c1[c]cc2cc(-c3ccccc3)oc2c1 + [H]; 470
isopropyl: CC(C)c1ccc2cc(-c3ccccc3)oc2c1; CC(C)c1[c]cc2cc(-c3ccccc3)oc2c1 + [H]; 470
cyclopropyl: c1ccc(-c2cc3ccc(C4CC4)cc3o2)cc1; [c]1cc2cc(-c3ccccc3)oc2cc1C1CC1 + [H]; 471
vinyl: C=Cc1ccc2cc(-c3ccccc3)oc2c1; C=Cc1[c]cc2cc(-c3ccccc3)oc2c1 + [H]; 471
aminomethyl: NCc1ccc2cc(-c3ccccc3)oc2c1; NCc1[c]cc2cc(-c3ccccc3)oc2c1 + [H]; 473
methyl: Cc1ccc2cc(-c3ccccc3)oc2c1; Cc1[c]cc2cc(-c3ccccc3)oc2c1 + [H]; 473
ethyl: CCc1ccc2cc(-c3ccccc3)oc2c1; CCc1[c]cc2cc(-c3ccccc3)oc2c1 + [H]; 473
methylthio: CSc1ccc2cc(-c3ccccc3)oc2c1; CSc1[c]cc2cc(-c3ccccc3)oc2c1 + [H]; 473
H: c1ccc(-c2cc3ccccc3o2)cc1; [c]1ccc2oc(-c3ccccc3)cc2c1 + [H]; 473
mercapto: Sc1ccc2cc(-c3ccccc3)oc2c1; Sc1[c]cc2cc(-c3ccccc3)oc2c1 + [H]; 474
hydroxymethyl: OCc1ccc2cc(-c3ccccc3)oc2c1; OCc1[c]cc2cc(-c3ccccc3)oc2c1 + [H]; 474
methoxy: COc1ccc2cc(-c3ccccc3)oc2c1; COc1[c]cc2cc(-c3ccccc3)oc2c1 + [H]; 475
amino: Nc1ccc2cc(-c3ccccc3)oc2c1; Nc1[c]cc2cc(-c3ccccc3)oc2c1 + [H]; 476
hydroxy: Oc1ccc2cc(-c3ccccc3)oc2c1; Oc1[c]cc2cc(-c3ccccc3)oc2c1 + [H]; 476
formyl: O=Cc1ccc2cc(-c3ccccc3)oc2c1; O=Cc1[c]cc2cc(-c3ccccc3)oc2c1 + [H]; 476
carboxy: O=C(O)c1ccc2cc(-c3ccccc3)oc2c1; O=C(O)c1[c]cc2cc(-c3ccccc3)oc2c1 + [H]; 478
ethynyl: C#Cc1ccc2cc(-c3ccccc3)oc2c1; C#Cc1[c]cc2cc(-c3ccccc3)oc2c1 + [H]; 479
bromo: Brc1ccc2cc(-c3ccccc3)oc2c1; Brc1[c]cc2cc(-c3ccccc3)oc2c1 + [H]; 479
chloro: Clc1ccc2cc(-c3ccccc3)oc2c1; Clc1[c]cc2cc(-c3ccccc3)oc2c1 + [H]; 480
cyano: N#Cc1ccc2cc(-c3ccccc3)oc2c1; N#Cc1[c]cc2cc(-c3ccccc3)oc2c1 + [H]; 481
fluoro: Fc1ccc2cc(-c3ccccc3)oc2c1; Fc1[c]cc2cc(-c3ccccc3)oc2c1 + [H]; 484
nitro: O=[N+]([O-])c1ccc2cc(-c3ccccc3)oc2c1; O=[N+]([O-])c1[c]cc2cc(-c3ccccc3)oc2c1 + [H]; 485

dimethylamino: CN(C)c1c[nH]c(C(=O)O)n1; CN(C)C1=C[N]C(C(=O)O)=N1 + [H]; 355
amino: Nc1c[nH]c(C(=O)O)n1; NC1=C[N]C(C(=O)O)=N1 + [H]; 368
methoxy: COc1c[nH]c(C(=O)O)n1; COC1=C[N]C(C(=O)O)=N1 + [H]; 381
methylthio: CSc1c[nH]c(C(=O)O)n1; CSC1=C[N]C(C(=O)O)=N1 + [H]; 383
hydroxy: O=C(O)c1nc(O)c[nH]1; O=C(O)C1=NC(O)=C[N]1 + [H]; 391
acetamido: CC(=O)Nc1c[nH]c(C(=O)O)n1; CC(=O)NC1=C[N]C(C(=O)O)=N1 + [H]; 398
phenyl: O=C(O)c1nc(-c2ccccc2)c[nH]1; O=C(O)C1=NC(c2ccccc2)=C[N]1 + [H]; 404
cyclopropyl: O=C(O)c1nc(C2CC2)c[nH]1; O=C(O)C1=NC(C2CC2)=C[N]1 + [H]; 407
vinyl: C=Cc1c[nH]c(C(=O)O)n1; C=CC1=C[N]C(C(=O)O)=N1 + [H]; 408
acetoxy: CC(=O)Oc1c[nH]c(C(=O)O)n1; CC(=O)OC1=C[N]C(C(=O)O)=N1 + [H]; 413
fluoro: O=C(O)c1nc(F)c[nH]1; O=C(O)C1=NC(F)=C[N]1 + [H]; 414
chloro: O=C(O)c1nc(Cl)c[nH]1; O=C(O)C1=NC(Cl)=C[N]1 + [H]; 417
bromo: O=C(O)c1nc(Br)c[nH]1; O=C(O)C1=NC(Br)=C[N]1 + [H]; 417
ethynyl: C#Cc1c[nH]c(C(=O)O)n1; C#CC1=C[N]C(C(=O)O)=N1 + [H]; 419
isopropyl: CC(C)c1c[nH]c(C(=O)O)n1; CC(C)C1=C[N]C(C(=O)O)=N1 + [H]; 420
tert-butyl: CC(C)(C)c1c[nH]c(C(=O)O)n1; CC(C)(C)C1=C[N]C(C(=O)O)=N1 + [H]; 421
ethyl: CCc1c[nH]c(C(=O)O)n1; CCC1=C[N]C(C(=O)O)=N1 + [H]; 421
benzyl: O=C(O)c1nc(Cc2ccccc2)c[nH]1; O=C(O)C1=NC(Cc2ccccc2)=C[N]1 + [H]; 421
aminomethyl: NCc1c[nH]c(C(=O)O)n1; NCC1=C[N]C(C(=O)O)=N1 + [H]; 421
hydroxymethyl: O=C(O)c1nc(CO)c[nH]1; O=C(O)C1=NC(CO)=C[N]1 + [H]; 423
H: O=C(O)c1ncc[nH]1; O=C(O)C1=NC=C[N]1 + [H]; 433
carbamoyl: NC(=O)c1c[nH]c(C(=O)O)n1; NC(=O)C1=C[N]C(C(=O)O)=N1 + [H]; 437
acetyl: CC(=O)c1c[nH]c(C(=O)O)n1; CC(=O)C1=C[N]C(C(=O)O)=N1 + [H]; 439
methoxycarbonyl: COC(=O)c1c[nH]c(C(=O)O)n1; COC(=O)C1=C[N]C(C(=O)O)=N1 + [H]; 442
formyl: O=Cc1c[nH]c(C(=O)O)n1; O=CC1=C[N]C(C(=O)O)=N1 + [H]; 442
cyano: N#Cc1c[nH]c(C(=O)O)n1; N#CC1=C[N]C(C(=O)O)=N1 + [H]; 442
carboxy: O=C(O)c1c[nH]c(C(=O)O)n1; O=C(O)C1=C[N]C(C(=O)O)=N1 + [H]; 443
methylsulfonyl: CS(=O)(=O)c1c[nH]c(C(=O)O)n1; CS(=O)(=O)C1=C[N]C(C(=O)O)=N1 + [H]; 443
trifluoromethyl: O=C(O)c1nc(C(F)(F)F)c[nH]1; O=C(O)C1=NC(C(F)(F)F)=C[N]1 + [H]; 450
nitro: O=C(O)c1nc([N+](=O)[O-])c[nH]1; O=C(O)C1=NC([N+](=O)[O-])=C[N]1 + [H]; 451

methylthio: CSCCc1ccc(F)cc1; [CH2]SC + [CH2]c1ccc(F)cc1; 293
cyano: N#CCCc1ccc(F)cc1; [CH2]C#N + [CH2]c1ccc(F)cc1; 297
trimethylsilyl: C[Si](C)(C)CCc1ccc(F)cc1; [CH2][Si](C)(C)C + [CH2]c1ccc(F)cc1; 313
cyclopropyl: Fc1ccc(CCC2CC2)cc1; [CH2]c1ccc(F)cc1 + [CH2]C1CC1; 314
methyl: CCCc1ccc(F)cc1; [CH2]C + [CH2]c1ccc(F)cc1; 322
H: CCc1ccc(F)cc1; [CH3] + [CH2]c1ccc(F)cc1; 325
hydroxymethyl: OCCCc1ccc(F)cc1; [CH2]CO + [CH2]c1ccc(F)cc1; 328